## Calculated conformers (isolated molecules, atoms numbered as in the SMILES, hydrogens last, ±0.4 kJ/mol)

### O=C(O)CCOC(=S)CO

conformer: shape, energy above the lowest (kJ/mol)
1: O1-C2-O3-H11 0°; O1-C2-C4-C5 18°; C2-C4-C5-O6 69°; C4-C5-O6-C7 -177°; C5-O6-C7-S8 -2°, 0.0
2: O1-C2-O3-H11 0°; O1-C2-C4-C5 -3°; C2-C4-C5-O6 178°; C4-C5-O6-C7 179°; C5-O6-C7-S8 -1°, 2.2
3: O1-C2-O3-H11 -1°; O1-C2-C4-C5 121°; C2-C4-C5-O6 -56°; C4-C5-O6-C7 -84°; C5-O6-C7-S8 -3°, 5.0
4: O1-C2-O3-H11 0°; O1-C2-C4-C5 12°; C2-C4-C5-O6 66°; C4-C5-O6-C7 84°; C5-O6-C7-S8 4°, 10.6
5: O1-C2-O3-H11 1°; O1-C2-C4-C5 14°; C2-C4-C5-O6 68°; C4-C5-O6-C7 179°; C5-O6-C7-S8 -1°, 10.9

18
O=C(O)CCOC(=S)CO conformer 1, 0.0 kJ/mol
O 1.210 -1.046 -2.037
C 2.008 -0.796 -1.176
O 3.079 -1.571 -0.917
C 1.975 0.414 -0.280
C 0.619 1.068 -0.268
O -0.262 0.164 0.418
C -1.544 0.488 0.503
S -2.237 1.851 -0.058
C -2.300 -0.617 1.199
O -3.647 -0.328 1.425
H 3.045 -2.302 -1.547
H 2.714 1.121 -0.662
H 2.291 0.133 0.723
H 0.240 1.230 -1.275
H 0.632 2.017 0.265
H -2.190 -1.512 0.577
H -1.796 -0.813 2.148
H -3.837 0.499 0.961

18
O=C(O)CCOC(=S)CO conformer 2, 2.2 kJ/mol
O -2.904 1.092 1.477
C -2.601 1.448 0.369
O -3.350 2.294 -0.362
C -1.369 1.019 -0.374
C -0.504 0.129 0.485
O 0.609 -0.249 -0.340
C 1.546 -1.021 0.192
S 1.582 -1.584 1.719
C 2.602 -1.321 -0.844
O 3.652 -2.111 -0.373
H -4.120 2.514 0.178
H -0.824 1.907 -0.693
H -1.679 0.500 -1.282
H -1.031 -0.766 0.810
H -0.138 0.642 1.372
H 2.097 -1.812 -1.680
H 2.979 -0.361 -1.207
H 3.455 -2.318 0.552

18
O=C(O)CCOC(=S)CO conformer 3, 5.0 kJ/mol
O 2.458 -0.898 -0.938
C 1.414 -0.926 -1.531
O 1.259 -0.405 -2.767
C 0.133 -1.527 -1.020
C -0.982 -0.500 -0.952
O -0.582 0.617 -0.140
C -0.713 0.540 1.179
S -1.362 -0.689 2.031
C -0.136 1.782 1.811
O -0.379 1.890 3.181
H 2.115 -0.034 -3.016
H -0.177 -2.320 -1.701
H 0.324 -1.955 -0.041
H -1.177 -0.068 -1.928
H -1.886 -0.939 -0.539
H 0.939 1.762 1.597
H -0.558 2.645 1.294
H -0.690 1.025 3.482

18
O=C(O)CCOC(=S)CO conformer 4, 10.6 kJ/mol
O 0.323 -1.667 -1.901
C 1.105 -1.633 -0.988
O 1.623 -2.739 -0.424
C 1.648 -0.384 -0.346
C 0.887 0.846 -0.776
O -0.463 0.791 -0.285
C -0.728 1.196 0.954
S 0.316 1.855 2.014
C -2.204 1.001 1.223
O -2.702 -0.210 0.708
H 1.243 -3.492 -0.895
H 2.696 -0.289 -0.638
H 1.636 -0.496 0.736
H 1.364 1.749 -0.404
H 0.778 0.880 -1.855
H -2.722 1.867 0.795
H -2.369 0.997 2.295
H -2.431 -0.274 -0.212

### CC(=O)OCCc1cccc(S(C)(=O)=O)c1

1: C1-C2-O4-C5 175°; C2-O4-C5-C6 -102°; O4-C5-C6-C7 60°; C5-C6-C7-C8 90°; C10-C11-S12-C13 98°, 0.0
2: C1-C2-O4-C5 -175°; C2-O4-C5-C6 104°; O4-C5-C6-C7 -59°; C5-C6-C7-C8 111°; C10-C11-S12-C13 -92°, 0.3
3: C1-C2-O4-C5 -176°; C2-O4-C5-C6 74°; O4-C5-C6-C7 50°; C5-C6-C7-C8 90°; C10-C11-S12-C13 96°, 0.3
4: C1-C2-O4-C5 179°; C2-O4-C5-C6 -81°; O4-C5-C6-C7 -179°; C5-C6-C7-C8 -84°; C10-C11-S12-C13 -90°, 4.6

### CC(C)[C@@H]1CC[C@@H]2CCCS[C@@H]2C1

1: C1-C2-C4-C5 177°, 0.0
2: C1-C2-C4-C5 56°, 0.7
3: C1-C2-C4-C5 59°, 11.6
4: C1-C2-C4-C5 -71°, 11.7
5: C1-C2-C4-C5 -57°, 15.0

### CC#CCSSCOC(F)(F)F

1: C3-C4-S5-S6 177°; C4-S5-S6-C7 86°; S5-S6-C7-O8 -74°; S6-C7-O8-C9 -95°; C7-O8-C9-F10 -64°, 0.0
2: C3-C4-S5-S6 -68°; C4-S5-S6-C7 89°; S5-S6-C7-O8 73°; S6-C7-O8-C9 -163°; C7-O8-C9-F10 62°, 0.3
3: C3-C4-S5-S6 57°; C4-S5-S6-C7 84°; S5-S6-C7-O8 -74°; S6-C7-O8-C9 -94°; C7-O8-C9-F10 176°, 0.8
4: C3-C4-S5-S6 -95°; C4-S5-S6-C7 86°; S5-S6-C7-O8 -82°; S6-C7-O8-C9 170°; C7-O8-C9-F10 59°, 1.2
5: C3-C4-S5-S6 -63°; C4-S5-S6-C7 -88°; S5-S6-C7-O8 74°; S6-C7-O8-C9 -178°; C7-O8-C9-F10 -179°, 1.3

19
CC#CCSSCOC(F)(F)F conformer 1, 0.0 kJ/mol
C 3.566 2.679 1.569
C 2.333 1.940 1.319
C 1.308 1.342 1.105
C 0.105 0.564 0.855
S 0.496 -1.188 1.228
S -1.300 -2.089 0.935
C -1.267 -2.412 -0.836
O -1.457 -1.240 -1.639
C -2.718 -1.009 -2.037
F -3.176 -1.971 -2.847
F -2.737 0.134 -2.695
F -3.577 -0.930 -1.018
H 3.559 3.116 2.565
H 4.428 2.019 1.492
H 3.685 3.482 0.843
H -0.715 0.874 1.500
H -0.205 0.635 -0.185
H -0.289 -2.794 -1.107
H -2.038 -3.153 -1.048

19
CC#CCSSCOC(F)(F)F conformer 2, 0.3 kJ/mol
C 2.874 0.124 0.078
C 1.772 0.274 1.024
C 0.854 0.385 1.799
C -0.277 0.508 2.704
S -1.854 -0.057 1.975
S -2.188 1.329 0.531
C -1.357 0.626 -0.891
O -2.112 -0.488 -1.387
C -1.424 -1.300 -2.201
F -0.377 -1.872 -1.596
F -0.937 -0.656 -3.271
F -2.233 -2.253 -2.619
H 3.828 0.101 0.600
H 2.893 0.953 -0.626
H 2.770 -0.802 -0.484
H -0.147 -0.129 3.581
H -0.405 1.534 3.043
H -1.325 1.413 -1.646
H -0.356 0.312 -0.614

19
CC#CCSSCOC(F)(F)F conformer 3, 0.8 kJ/mol
C -0.016 2.727 2.503
C 0.217 2.264 1.139
C 0.402 1.884 0.010
C 0.621 1.386 -1.335
S 2.094 0.308 -1.484
S 1.727 -1.157 -0.131
C 0.686 -2.276 -1.081
O -0.650 -1.790 -1.273
C -1.553 -2.212 -0.374
F -2.700 -1.613 -0.632
F -1.202 -1.941 0.884
F -1.746 -3.535 -0.439
H -0.100 1.882 3.184
H 0.801 3.360 2.842
H -0.939 3.302 2.558
H -0.245 0.835 -1.698
H 0.830 2.199 -2.031
H 1.098 -2.389 -2.077
H 0.674 -3.234 -0.562

19
CC#CCSSCOC(F)(F)F conformer 4, 1.2 kJ/mol
C 1.546 -1.099 -2.180
C 0.766 -1.490 -1.011
C 0.122 -1.791 -0.037
C -0.674 -2.150 1.124
S -2.300 -1.305 1.191
S -1.954 0.321 2.351
C -1.337 1.536 1.194
O 0.060 1.300 0.963
C 0.590 2.011 -0.039
F 0.476 3.332 0.155
F 0.016 1.752 -1.220
F 1.873 1.713 -0.128
H 1.824 -1.970 -2.769
H 2.455 -0.582 -1.877
H 0.969 -0.426 -2.812
H -0.911 -3.214 1.118
H -0.160 -1.919 2.056
H -1.890 1.467 0.261
H -1.471 2.513 1.658

### OC[C@@H]1CCCCCS1

1: H10-O1-C2-C3 -51°; O1-C2-C3-C4 -170°, 0.0
2: H10-O1-C2-C3 -55°; O1-C2-C3-C4 -175°, 2.4
3: H10-O1-C2-C3 63°; O1-C2-C3-C4 61°, 9.8
4: H10-O1-C2-C3 -180°; O1-C2-C3-C4 -55°, 11.1
5: H10-O1-C2-C3 -72°; O1-C2-C3-C4 -59°, 12.2

### CS[C@@H]1CCC1=O

1: C1-S2-C3-C4 165°, 0.0
2: C1-S2-C3-C4 63°, 2.2
3: C1-S2-C3-C4 -72°, 8.9

15
CS[C@@H]1CCC1=O conformer 1, 0.0 kJ/mol
C -2.328 0.667 0.673
S -1.405 -0.814 0.224
C -0.059 -0.053 -0.703
C 1.098 -1.069 -0.895
C 1.882 -0.423 0.279
C 0.857 0.709 0.258
O 0.802 1.801 0.750
H -2.712 1.163 -0.215
H -1.703 1.351 1.241
H -3.163 0.339 1.288
H -0.432 0.485 -1.573
H 1.593 -0.939 -1.854
H 0.823 -2.112 -0.767
H 1.840 -0.994 1.204
H 2.907 -0.112 0.090

15
CS[C@@H]1CCC1=O conformer 2, 2.2 kJ/mol
C -0.114 2.118 0.714
S 0.833 1.734 -0.769
C 0.679 -0.044 -0.791
C -0.692 -0.764 -0.942
C -0.287 -1.781 0.155
C 0.869 -0.844 0.509
O 1.544 -0.686 1.483
H -0.093 3.200 0.817
H -1.150 1.799 0.618
H 0.345 1.666 1.590
H 1.390 -0.401 -1.539
H -0.900 -1.166 -1.928
H -1.516 -0.128 -0.628
H -0.991 -1.979 0.959
H 0.082 -2.723 -0.247

15
CS[C@@H]1CCC1=O conformer 3, 8.9 kJ/mol
C 0.858 1.115 -2.067
S 1.564 0.522 -0.520
C 0.273 -0.648 -0.071
C -1.075 -0.026 0.391
C -0.739 -0.338 1.873
C 0.476 -1.118 1.381
O 1.259 -1.860 1.896
H -0.121 1.559 -1.905
H 0.785 0.306 -2.790
H 1.532 1.877 -2.451
H 0.217 -1.451 -0.806
H -1.934 -0.582 0.023
H -1.193 1.027 0.154
H -1.459 -0.920 2.443
H -0.443 0.536 2.451